## Conformers, computed (gas phase, atoms numbered as in the SMILES, hydrogens last, from a machine-learned potential, ±0.1 kcal/mol)

### C#CCNS(=O)(=O)CC1CC1

{"conformer": "1", "shape": "C2-C3-N4-S5 -83°; C3-N4-S5-O6 -151°; N4-S5-C8-C9 66°; S5-C8-C9-C10 -157°", "energy_above_the_lowest_kcal_per_mol": 0.00}
{"conformer": "2", "shape": "C2-C3-N4-S5 -87°; C3-N4-S5-O6 -174°; N4-S5-C8-C9 -176°; S5-C8-C9-C10 -150°", "energy_above_the_lowest_kcal_per_mol": 0.04}
{"conformer": "3", "shape": "C2-C3-N4-S5 169°; C3-N4-S5-O6 11°; N4-S5-C8-C9 52°; S5-C8-C9-C10 146°", "energy_above_the_lowest_kcal_per_mol": 0.22}
{"conformer": "4", "shape": "C2-C3-N4-S5 173°; C3-N4-S5-O6 45°; N4-S5-C8-C9 -62°; S5-C8-C9-C10 87°", "energy_above_the_lowest_kcal_per_mol": 0.41}
{"conformer": "5", "shape": "C2-C3-N4-S5 91°; C3-N4-S5-O6 -141°; N4-S5-C8-C9 -53°; S5-C8-C9-C10 -76°", "energy_above_the_lowest_kcal_per_mol": 0.76}

### CC#CCOC(=O)OC[N+](=O)[O-]

{"conformer": "1", "shape": "C3-C4-O5-C6 80°; C4-O5-C6-O7 2°; O5-C6-O8-C9 -175°; C6-O8-C9-N10 79°; O8-C9-N10-O11 -5°", "energy_above_the_lowest_kcal_per_mol": 0.00}
{"conformer": "2", "shape": "C3-C4-O5-C6 -77°; C4-O5-C6-O7 -6°; O5-C6-O8-C9 -176°; C6-O8-C9-N10 79°; O8-C9-N10-O11 175°", "energy_above_the_lowest_kcal_per_mol": 0.10}
{"conformer": "3", "shape": "C3-C4-O5-C6 179°; C4-O5-C6-O7 1°; O5-C6-O8-C9 175°; C6-O8-C9-N10 -79°; O8-C9-N10-O11 -174°", "energy_above_the_lowest_kcal_per_mol": 0.30}
{"conformer": "4", "shape": "C3-C4-O5-C6 -176°; C4-O5-C6-O7 1°; O5-C6-O8-C9 175°; C6-O8-C9-N10 -79°; O8-C9-N10-O11 -175°", "energy_above_the_lowest_kcal_per_mol": 0.30}

### CN([C@@H](NCc1ccccc1)O/N=C/c1nn[nH]n1)C(C)(C)C

{"conformer": "1", "shape": "C1-N2-C3-N4 -63°; N2-C3-N4-C5 -67°; C3-N4-C5-C6 90°; N4-C5-C6-C7 51°; N2-C3-O12-N13 171°", "energy_above_the_lowest_kcal_per_mol": 0.00}
{"conformer": "2", "shape": "C1-N2-C3-N4 -64°; N2-C3-N4-C5 -71°; C3-N4-C5-C6 -176°; N4-C5-C6-C7 -50°; N2-C3-O12-N13 169°", "energy_above_the_lowest_kcal_per_mol": 0.61}
{"conformer": "3", "shape": "C1-N2-C3-N4 -41°; N2-C3-N4-C5 -169°; C3-N4-C5-C6 -79°; N4-C5-C6-C7 107°; N2-C3-O12-N13 -75°", "energy_above_the_lowest_kcal_per_mol": 0.86}
{"conformer": "4", "shape": "C1-N2-C3-N4 -62°; N2-C3-N4-C5 -167°; C3-N4-C5-C6 179°; N4-C5-C6-C7 -127°; N2-C3-O12-N13 99°", "energy_above_the_lowest_kcal_per_mol": 1.45}
{"conformer": "5", "shape": "C1-N2-C3-N4 -49°; N2-C3-N4-C5 -171°; C3-N4-C5-C6 56°; N4-C5-C6-C7 79°; N2-C3-O12-N13 -58°", "energy_above_the_lowest_kcal_per_mol": 1.73}

### CN([C@@H](NCc1ccccc1)O/N=C\c1nn[nH]n1)C(C)(C)C

{"conformer": "1", "shape": "C1-N2-C3-N4 -66°; N2-C3-N4-C5 -72°; C3-N4-C5-C6 179°; N4-C5-C6-C7 -49°; N2-C3-O12-N13 167°", "energy_above_the_lowest_kcal_per_mol": 0.00}
{"conformer": "2", "shape": "C1-N2-C3-N4 -66°; N2-C3-N4-C5 -72°; C3-N4-C5-C6 -180°; N4-C5-C6-C7 -58°; N2-C3-O12-N13 168°", "energy_above_the_lowest_kcal_per_mol": 0.01}
{"conformer": "3", "shape": "C1-N2-C3-N4 -66°; N2-C3-N4-C5 -71°; C3-N4-C5-C6 -177°; N4-C5-C6-C7 133°; N2-C3-O12-N13 170°", "energy_above_the_lowest_kcal_per_mol": 0.64}
{"conformer": "4", "shape": "C1-N2-C3-N4 -66°; N2-C3-N4-C5 -70°; C3-N4-C5-C6 179°; N4-C5-C6-C7 138°; N2-C3-O12-N13 169°", "energy_above_the_lowest_kcal_per_mol": 0.67}

### CCO[C@@H](SC)[C@@](C)(O/N=C(/C(=O)O)c1nnc(Br)o1)C(F)F

{"conformer": "1", "shape": "C1-C2-O3-C4 75°; C2-O3-C4-S5 70°; O3-C4-S5-C6 48°; O3-C4-C7-C8 172°; C4-C7-O9-N10 77°", "energy_above_the_lowest_kcal_per_mol": 0.00}
{"conformer": "2", "shape": "C1-C2-O3-C4 178°; C2-O3-C4-S5 81°; O3-C4-S5-C6 40°; O3-C4-C7-C8 -61°; C4-C7-O9-N10 34°", "energy_above_the_lowest_kcal_per_mol": 0.99}
{"conformer": "3", "shape": "C1-C2-O3-C4 80°; C2-O3-C4-S5 80°; O3-C4-S5-C6 -123°; O3-C4-C7-C8 -54°; C4-C7-O9-N10 61°; hydrogen bond O14-H···N10 2.04 Å", "energy_above_the_lowest_kcal_per_mol": 1.05}
{"conformer": "4", "shape": "C1-C2-O3-C4 179°; C2-O3-C4-S5 77°; O3-C4-S5-C6 -121°; O3-C4-C7-C8 -58°; C4-C7-O9-N10 36°", "energy_above_the_lowest_kcal_per_mol": 1.72}
{"conformer": "5", "shape": "C1-C2-O3-C4 -163°; C2-O3-C4-S5 139°; O3-C4-S5-C6 -63°; O3-C4-C7-C8 -54°; C4-C7-O9-N10 67°", "energy_above_the_lowest_kcal_per_mol": 4.24}

### CCO[C@@H](SC)[C@](C)(O/N=C(/C(=O)O)c1nnc(Br)o1)C(F)F

{"conformer": "1", "shape": "C1-C2-O3-C4 -180°; C2-O3-C4-S5 74°; O3-C4-S5-C6 -132°; O3-C4-C7-C8 -67°; C4-C7-O9-N10 152°", "energy_above_the_lowest_kcal_per_mol": 0.00}
{"conformer": "2", "shape": "C1-C2-O3-C4 179°; C2-O3-C4-S5 74°; O3-C4-S5-C6 38°; O3-C4-C7-C8 -64°; C4-C7-O9-N10 -41°", "energy_above_the_lowest_kcal_per_mol": 1.49}
{"conformer": "3", "shape": "C1-C2-O3-C4 174°; C2-O3-C4-S5 71°; O3-C4-S5-C6 40°; O3-C4-C7-C8 -175°; C4-C7-O9-N10 64°", "energy_above_the_lowest_kcal_per_mol": 2.20}
{"conformer": "4", "shape": "C1-C2-O3-C4 -164°; C2-O3-C4-S5 155°; O3-C4-S5-C6 -56°; O3-C4-C7-C8 -169°; C4-C7-O9-N10 66°; hydrogen bond O14-H···N16 1.79 Å", "energy_above_the_lowest_kcal_per_mol": 2.39}
{"conformer": "5", "shape": "C1-C2-O3-C4 81°; C2-O3-C4-S5 76°; O3-C4-S5-C6 40°; O3-C4-C7-C8 -170°; C4-C7-O9-N10 164°; hydrogen bond O14-H···N10 2.06 Å", "energy_above_the_lowest_kcal_per_mol": 2.39}